Relaxed molecules, computed positions (Å). Atoms in the order of the SMILES, hydrogens last

# CN(C)C#CCCN

20
CN(C)C#CCCN
C -2.533 -1.084 -0.622
N -1.215 -0.789 -1.168
C -1.253 -0.369 -2.563
C -0.453 -0.001 -0.374
C 0.230 0.704 0.334
C 1.135 1.453 1.205
C 2.461 0.716 1.441
N 2.339 -0.606 2.033
H -3.181 -0.200 -0.617
H -2.427 -1.448 0.395
H -2.998 -1.859 -1.229
H -1.728 -1.151 -3.152
H -0.238 -0.224 -2.920
H -1.812 0.564 -2.694
H 0.643 1.624 2.166
H 1.334 2.438 0.775
H 2.979 0.612 0.487
H 3.094 1.326 2.085
H 1.715 -1.168 1.467
H 1.911 -0.538 2.948

Bonds of each atom but hydrogen, with their lengths:
C1: N2 1.457, H9 1.096, H10 1.085, H11 1.089
N2: C1 1.457, C3 1.457, C4 1.354
C3: N2 1.457, H12 1.088, H13 1.086, H14 1.096
C4: N2 1.354, C5 1.210
C5: C4 1.210, C6 1.462
C6: C5 1.462, C7 1.535, H15 1.093, H16 1.093
C7: C6 1.535, N8 1.454, H17 1.091, H18 1.090
N8: C7 1.454, H19 1.013, H20 1.012

Triple bond: C4#C5

Angles: C1–N2–C3 113°, C1–N2–C4 114°, C3–N2–C4 114°, N2–C4–C5 180°, C4–C5–C6 175°, C5–C6–C7 112°, C6–C7–N8 115°

# CO/C(Cc1ccco1)=N\O

20
CO/C(Cc1ccco1)=N\O
C -0.697 -1.762 -1.638
O -1.184 -1.150 -0.435
C -1.382 0.179 -0.417
C -0.971 0.822 0.874
C 0.475 0.633 1.158
C 1.157 0.030 2.163
C 2.549 0.177 1.854
C 2.601 0.854 0.683
O 1.346 1.143 0.241
N -1.904 0.928 -1.310
O -2.345 0.202 -2.434
H -0.165 -2.649 -1.311
H -0.016 -1.087 -2.152
H -1.515 -2.025 -2.298
H -1.535 0.362 1.686
H -1.231 1.878 0.826
H 0.721 -0.463 3.014
H 3.390 -0.174 2.425
H 3.407 1.197 0.062
H -2.699 0.902 -2.986

Bonds of each atom but hydrogen, with their lengths:
C1: O2 1.435, H12 1.085, H13 1.088, H14 1.083
O2: C1 1.435, C3 1.344
C3: O2 1.344, C4 1.500, N10 1.277
C4: C3 1.500, C5 1.486, H15 1.090, H16 1.089
C5: C4 1.486, C6 1.356, O9 1.364
C6: C5 1.356, C7 1.433, H17 1.076
C7: C6 1.433, C8 1.354, H18 1.075
C8: C7 1.354, O9 1.362, H19 1.074
O9: C5 1.364, C8 1.362
N10: C3 1.277, O11 1.409
O11: N10 1.409, H20 0.959

Double bond: C3=N10
Aromatic bonds: C5:C6, C5:O9, C6:C7, C7:C8, C8:O9

Angles: C1–O2–C3 119°, O2–C3–C4 113°, O2–C3–N10 129°, C4–C3–N10 118°, C3–C4–C5 112°, C4–C5–C6 133°, C4–C5–O9 116°, C6–C5–O9 110°, C5–C6–C7 106°, C6–C7–C8 106°, C7–C8–O9 111°, C5–O9–C8 107°, C3–N10–O11 113°